Effects of one substituent, calculated (isolated molecules, 298.15 K, ±0.6 kcal/mol)

Bond dissociation enthalpy

| substituent | molecule | product | bond dissociation enthalpy (kcal/mol) |
| --- | --- | --- | --- |
| hydroxy | O=CC1CN(O)CCO1 | O=CC1[CH]N(O)CCO1 + [H] | 96.4 |
| ethynyl | C#CN1CCOC(C=O)C1 | C#CN1[CH]C(C=O)OCC1 + [H] | 94.5 |
| benzyl | O=CC1CN(Cc2ccccc2)CCO1 | O=CC1[CH]N(Cc2ccccc2)CCO1 + [H] | 93.0 |
| carbamoyl | NC(=O)N1CCOC(C=O)C1 | NC(=O)N1[CH]C(C=O)OCC1 + [H] | 92.7 |
| amino | NN1CCOC(C=O)C1 | NN1[CH]C(C=O)OCC1 + [H] | 93.7 |
| acetoxy | CC(=O)ON1CCOC(C=O)C1 | CC(=O)ON1[CH]C(C=O)OCC1 + [H] | 96.3 |
| isopropyl | CC(C)N1CCOC(C=O)C1 | CC(C)N1[CH]C(C=O)OCC1 + [H] | 91.7 |
| methoxy | CON1CCOC(C=O)C1 | CON1[CH]C(C=O)OCC1 + [H] | 96.2 |
| formyl | O=CC1CN(C=O)CCO1 | O=CC1[CH]N(C=O)CCO1 + [H] | 94.4 |
| carboxy | O=CC1CN(C(=O)O)CCO1 | O=CC1[CH]N(C(=O)O)CCO1 + [H] | 94.6 |
| nitro | O=CC1CN([N+](=O)[O-])CCO1 | O=CC1[CH]N([N+](=O)[O-])CCO1 + [H] | 94.8 |
| cyano | N#CN1CCOC(C=O)C1 | N#CN1[CH]C(C=O)OCC1 + [H] | 96.0 |
| H | O=CC1CNCCO1 | O=CC1[CH]NCCO1 + [H] | 92.8 |
| aminomethyl | NCN1CCOC(C=O)C1 | NCN1[CH]C(C=O)OCC1 + [H] | 93.0 |
| tert-butyl | CC(C)(C)N1CCOC(C=O)C1 | CC(C)(C)N1[CH]C(C=O)OCC1 + [H] | 91.8 |
| hydroxymethyl | O=CC1CN(CO)CCO1 | O=CC1[CH]N(CO)CCO1 + [H] | 93.2 |
| methylthio | CSN1CCOC(C=O)C1 | CSN1[CH]C(C=O)OCC1 + [H] | 93.7 |
| acetyl | CC(=O)N1CCOC(C=O)C1 | CC(=O)N1[CH]C(C=O)OCC1 + [H] | 94.1 |
| acetamido | CC(=O)NN1CCOC(C=O)C1 | CC(=O)NN1[CH]C(C=O)OCC1 + [H] | 94.7 |
| dimethylamino | CN(C)N1CCOC(C=O)C1 | CN(C)N1[CH]C(C=O)OCC1 + [H] | 92.9 |

Deprotonation enthalpy

| substituent | molecule | product | deprotonation enthalpy (kcal/mol) |
| --- | --- | --- | --- |
| acetoxy | CC(=O)COC(=O)c1cccc(OC(C)=O)c1 | CC(=O)[CH-]OC(=O)c1cccc(OC(C)=O)c1 | 354.8 |
| cyclopropyl | CC(=O)COC(=O)c1cccc(C2CC2)c1 | CC(=O)[CH-]OC(=O)c1cccc(C2CC2)c1 | 357.7 |
| ethynyl | C#Cc1cccc(C(=O)OCC(C)=O)c1 | C#Cc1cccc(C(=O)O[CH-]C(C)=O)c1 | 355.1 |
| carbamoyl | CC(=O)COC(=O)c1cccc(C(N)=O)c1 | CC(=O)[CH-]OC(=O)c1cccc(C(N)=O)c1 | 350.6 |
| hydroxy | CC(=O)COC(=O)c1cccc(O)c1 | CC(=O)[CH-]OC(=O)c1cccc(O)c1 | 355.4 |
| methoxycarbonyl | COC(=O)c1cccc(C(=O)OCC(C)=O)c1 | COC(=O)c1cccc(C(=O)O[CH-]C(C)=O)c1 | 354.9 |
| methoxy | COc1cccc(C(=O)OCC(C)=O)c1 | COc1cccc(C(=O)O[CH-]C(C)=O)c1 | 355.2 |
| H | CC(=O)COC(=O)c1ccccc1 | CC(=O)[CH-]OC(=O)c1ccccc1 | 356.3 |
| hydroxymethyl | CC(=O)COC(=O)c1cccc(CO)c1 | CC(=O)[CH-]OC(=O)c1cccc(CO)c1 | 354.5 |
| cyano | CC(=O)COC(=O)c1cccc(C#N)c1 | CC(=O)[CH-]OC(=O)c1cccc(C#N)c1 | 350.1 |
| isopropyl | CC(=O)COC(=O)c1cccc(C(C)C)c1 | CC(=O)[CH-]OC(=O)c1cccc(C(C)C)c1 | 356.6 |
| fluoro | CC(=O)COC(=O)c1cccc(F)c1 | CC(=O)[CH-]OC(=O)c1cccc(F)c1 | 353.9 |
| acetyl | CC(=O)COC(=O)c1cccc(C(C)=O)c1 | CC(=O)[CH-]OC(=O)c1cccc(C(C)=O)c1 | 351.8 |
| trifluoromethyl | CC(=O)COC(=O)c1cccc(C(F)(F)F)c1 | CC(=O)[CH-]OC(=O)c1cccc(C(F)(F)F)c1 | 351.9 |
| methylthio | CSc1cccc(C(=O)OCC(C)=O)c1 | CSc1cccc(C(=O)O[CH-]C(C)=O)c1 | 353.9 |
| amino | CC(=O)COC(=O)c1cccc(N)c1 | CC(=O)[CH-]OC(=O)c1cccc(N)c1 | 356.9 |
| vinyl | C=Cc1cccc(C(=O)OCC(C)=O)c1 | C=Cc1cccc(C(=O)O[CH-]C(C)=O)c1 | 355.6 |
| aminomethyl | CC(=O)COC(=O)c1cccc(CN)c1 | CC(=O)[CH-]OC(=O)c1cccc(CN)c1 | 356.8 |
| bromo | CC(=O)COC(=O)c1cccc(Br)c1 | CC(=O)[CH-]OC(=O)c1cccc(Br)c1 | 353.2 |
| acetamido | CC(=O)COC(=O)c1cccc(NC(C)=O)c1 | CC(=O)[CH-]OC(=O)c1cccc(NC(C)=O)c1 | 353.0 |